Computed forces (±0.009 eV/Å), one bond to hydrogen stretched or pressed. Atoms in the order of the SMILES, hydrogens last

molecule                  bond    relaxed length (Å)  length (Å)  force on H, away from its neighbour (eV/Å)  energy above the relaxed shape (eV)
C=CC/C=C\[C@H]1C[C@@H]1C  C9–H23  1.091               1.200       -2.604                                      0.158